## Electron affinities of radicals (calculated, gas phase, 298.15 K, from a machine-learned potential, ±2 kJ/mol)

| radical | anion | electron affinity (kJ/mol) |
| --- | --- | --- |
| [CH2]C(=O)OCC(C)(C)N(C)C | [CH2-]C(=O)OCC(C)(C)N(C)C | 187 |